Enthalpies of isomers of C11H22N2O, calculated (isolated molecules, 298.15 K, ±1 kJ/mol)

isomer	enthalpy above the lowest of these (kJ/mol)
CC(=O)N[C@H]1CCC[C@@H](C(C)(C)C)N1	0
CC(=O)N[C@H]1CCC[C@H](C(C)(C)C)N1	0